Tautomers, computed (isolated molecules, 298.15 K, ±3 kJ/mol):

| tautomer A | tautomer B | ΔH (A to B) (kJ/mol) | ΔG (A to B) (kJ/mol) | B at equilibrium (%) |
| --- | --- | --- | --- | --- |
| C=C(O)CC(O)c1ccc(C#N)cc1 | CC(=O)CC(O)c1ccc(C#N)cc1 | -53 | -57 | >99 |
| CC(O)=CC(O)c1ccc(C#N)cc1 | CC(=O)CC(O)c1ccc(C#N)cc1 | -47 | -49 | >99 |
| C=C(O)CC(O)c1ccc(Cl)cc1 | CC(=O)CC(O)c1ccc(Cl)cc1 | -52 | -57 | >99 |
| CC(O)=CC(O)c1ccc(Cl)cc1 | CC(=O)CC(O)c1ccc(Cl)cc1 | -44 | -47 | >99 |
| C=C(O)CC(O)c1ccc([N+](=O)[O-])cc1 | CC(=O)CC(O)c1ccc([N+](=O)[O-])cc1 | -53 | -57 | >99 |
| CC(O)=CC(O)c1ccc([N+](=O)[O-])cc1 | CC(=O)CC(O)c1ccc([N+](=O)[O-])cc1 | -48 | -49 | >99 |
| C=C(O)CC(O)c1ccco1 | CC(=O)CC(O)c1ccco1 | -52 | -56 | >99 |
| CC(O)=CC(O)c1ccco1 | CC(=O)CC(O)c1ccco1 | -41 | -44 | >99 |
| CC(O)=CC=C(O)CC(O)S(C)(=O)=O | CC(=O)CCC(=O)CC(O)S(C)(=O)=O | -87 | -86 | >99 |
| CC(O)=CCC(O)=CC(O)S(C)(=O)=O | CC(=O)CCC(=O)CC(O)S(C)(=O)=O | -93 | -94 | >99 |
| CC(O)=CCC(=O)CC(O)S(C)(=O)=O | CC(=O)CCC(=O)CC(O)S(C)(=O)=O | -46 | -49 | >99 |
| C=C(O)CCC(O)=CC(O)S(C)(=O)=O | CC(=O)CCC(=O)CC(O)S(C)(=O)=O | -98 | -101 | >99 |
| C=C(O)NC(O)C=C(O)CC(C)(C)C | CC(=O)NC(O)CC(=O)CC(C)(C)C | -152 | -155 | >99 |
| CC(=O)NC(O)CC(O)=CC(C)(C)C | CC(=O)NC(O)CC(=O)CC(C)(C)C | -64 | -64 | >99 |
| C=C(O)NC(O)CC(=O)CC(C)(C)C | CC(=O)NC(O)CC(=O)CC(C)(C)C | -113 | -116 | >99 |
| C=C(O)NC(O)CC(O)=CC(C)(C)C | CC(=O)NC(O)CC(=O)CC(C)(C)C | -162 | -163 | >99 |